Computed reaction energies (gas phase, 298.15 K, ±0.7 kcal/mol)

| reaction | heat of reaction (kcal/mol) |
| --- | --- |
| O=CC=NOC(=O)CC(F)F + CN (methylamine) = CN=CC=NOC(=O)CC(F)F + O (water) | -8.9 |
| O=CC=NOC(=O)CC(F)F + C (methane) = C=NOC(=O)CC(F)F + CC=O (acetaldehyde) | 3.6 |
| O=CC=NOC(=O)CC(F)F + OO (hydrogen peroxide) = O=C(O)C=NOC(=O)CC(F)F + O (water) | -85.4 |
| O=CC=NOC(=O)CC(F)F + [H][H] (hydrogen) = O=C(CC(F)F)ON=CCO | -19.5 |